**Geometry and vibrations (calculated, isolated molecules, Å, at the energy minimum)**

**c1ccc(CNc2nn[nH]c2Nc2ccnnn2)cc1, C12H12N8**

Harmonic vibrations (cm^-1): 22, 30, 63, 70, 74, 95, 140, 153, 189, 210, 275, 322, 332, 356, 359, 412, 432, 475, 504, 513, 553, 587, 628, 646, 653, 655, 686, 715, 731, 762, 770, 784, 792, 820, 842, 867, 894, 900, 941, 992, 1001, 1002, 1010, 1014, 1018, 1021, 1044, 1054, 1062, 1067, 1085, 1107, 1173, 1174, 1198, 1209, 1236, 1238, 1253, 1282, 1306, 1334, 1337, 1356, 1369, 1376, 1469, 1486, 1488, 1495, 1510, 1534, 1565, 1601, 1632, 1632, 1652, 1700, 3018, 3092, 3172, 3177, 3186, 3195, 3200, 3206, 3214, 3544, 3573, 3607
Zero-point energy: 6.728 eV
Entropy at 298.15 K (vibrations below 60 cm^-1 counted as 60): 535.0 J/(mol K)
Rotational constants (GHz): 0.474, 0.334, 0.224

32
c1ccc(CNc2nn[nH]c2Nc2ccnnn2)cc1 C12H12N8
C 0.9135 -1.7531 -1.6068
N 1.3674 -1.0843 2.5006
H -0.1821 2.1332 -2.4327
N 0.7422 -0.8264 -2.6503
N 0.9012 -3.1022 -1.7589
C 1.1886 1.2743 2.2141
N 1.2028 -2.6858 0.3109
N 1.0893 -3.6704 -0.6006
H -2.9882 0.1117 1.0974
C -1.9826 1.8868 0.4331
C -2.3777 0.5588 0.3257
C -0.6690 -0.4811 -2.9050
C 1.1059 -1.4768 -0.2717
C 1.2743 1.3544 3.5738
H -0.9019 3.4961 -0.4974
H -1.2895 -1.3743 -3.0244
H -2.2843 -1.2362 -0.8535
H -0.6986 0.0852 -3.8356
N 1.4415 -0.9147 3.8182
C -1.9859 -0.1988 -0.7756
H -2.2912 2.4773 1.2842
H 1.1605 -1.2011 -3.4913
H 1.3378 -2.8606 1.2950
C 1.2429 -0.0246 1.6929
C -1.1912 0.3589 -1.7731
C -1.1967 2.4578 -0.5664
C -0.8008 1.6957 -1.6596
N 1.3994 0.2671 4.3685
H 1.0790 2.1421 1.5805
N 1.1819 -0.2463 0.3545
H 1.2440 2.2992 4.0965
H 0.9673 0.5383 -0.2428

**CCO[C@@]12C[C@@H](C(=O)O[C@@H]3CCNCN(C(N)=O)C3)CC[C@H]1C2, C16H27N3O4**

Harmonic vibrations (cm^-1): 15, 19, 37, 47, 62, 87, 105, 107, 124, 142, 151, 188, 192, 212, 234, 244, 257, 272, 300, 315, 324, 336, 353, 366, 391, 406, 427, 451, 467, 475, 499, 519, 546, 549, 566, 597, 607, 654, 707, 728, 747, 768, 778, 808, 820, 823, 834, 845, 859, 894, 916, 919, 925, 940, 958, 966, 967, 990, 1011, 1032, 1034, 1044, 1068, 1076, 1082, 1115, 1119, 1123, 1124, 1151, 1159, 1169, 1177, 1188, 1189, 1195, 1214, 1235, 1241, 1260, 1267, 1281, 1283, 1300, 1306, 1315, 1325, 1332, 1335, 1350, 1355, 1358, 1370, 1386, 1400, 1402, 1414, 1422, 1432, 1439, 1445, 1471, 1478, 1482, 1486, 1489, 1493, 1496, 1501, 1503, 1508, 1512, 1533, 1544, 1659, 1742, 1758, 2988, 2998, 3018, 3034, 3044, 3048, 3058, 3061, 3063, 3065, 3065, 3070, 3080, 3090, 3100, 3108, 3115, 3117, 3129, 3132, 3132, 3136, 3138, 3231, 3538, 3570, 3693
Zero-point energy: 11.892 eV
Entropy at 298.15 K (vibrations below 60 cm^-1 counted as 60): 648.0 J/(mol K)
Rotational constants (GHz): 0.505, 0.126, 0.109

50
CCO[C@@]12C[C@@H](C(=O)O[C@@H]3CCNCN(C(N)=O)C3)CC[C@H]1C2 C16H27N3O4
O 0.6670 2.0906 -2.9336
O -0.9900 -0.5860 -0.5467
C -1.0939 -1.0400 3.5065
H 1.4716 -0.1851 -3.9713
H -2.0944 -0.6142 3.6016
H 0.5035 4.4290 -3.6637
H -0.6822 1.0553 -4.1074
H 0.0193 -4.7719 3.3220
H -1.5461 -1.6685 1.4973
C 1.4477 3.3975 -0.7456
C -1.0267 -2.3728 4.2471
C 0.5698 -1.8744 1.7684
O -0.1308 -5.3436 1.1266
H -1.3623 -2.2072 5.2701
N 0.3433 -2.8833 4.2858
C -0.7512 -1.1500 2.0356
C 1.3529 0.6381 -4.6731
H -1.7138 -3.0989 3.7948
N 0.4042 -3.2977 1.9569
H -1.0551 4.9923 -2.8984
H -0.7418 -4.1828 -0.8932
H 0.5551 -3.2783 5.1895
H 0.9072 -1.6777 0.7529
H -0.5776 -2.5805 -0.3265
O -0.6749 0.2021 1.5338
N -0.3008 -3.5479 -0.2528
C 0.9714 2.0050 -0.2026
H 0.1348 2.4084 -4.9000
C -0.5836 1.7733 -0.2203
C -1.3122 2.0796 -1.5722
H 1.4289 1.2240 -0.8068
C 0.6399 -3.8751 3.2675
H -2.2311 2.6289 -1.3679
H 1.3012 1.8660 0.8265
C 0.2743 1.5799 -4.1971
C 0.2483 3.9503 -1.4662
C -0.2075 4.3237 -2.8569
C -0.0317 -4.1368 0.9587
H 2.3007 3.2527 -1.4024
H 1.7544 4.0481 0.0724
H -1.0103 2.3987 0.5650
H 1.6850 -4.1721 3.3888
H -0.5037 4.2770 -0.7550
H 1.3316 -1.5116 2.4557
H 1.0934 0.2288 -5.6483
C -0.7901 0.3428 0.2047
H -1.5736 1.1514 -2.0784
H 2.3039 1.1608 -4.7576
H -0.3898 -0.3515 3.9764
C -0.3342 2.9037 -2.3609

**CCO[C@@]12C[C@@H](C(=O)O[C@H]3CCNCN(C(N)=O)C3)CC[C@@H]1C2, C16H27N3O4**

Harmonic vibrations (cm^-1): 14, 40, 50, 52, 75, 83, 87, 109, 114, 124, 149, 163, 173, 207, 216, 237, 268, 286, 292, 302, 350, 370, 372, 382, 392, 418, 423, 437, 445, 466, 487, 509, 527, 557, 593, 601, 633, 685, 694, 705, 718, 781, 787, 798, 799, 812, 822, 832, 870, 880, 891, 923, 935, 940, 961, 966, 975, 988, 1000, 1004, 1018, 1041, 1059, 1079, 1087, 1102, 1111, 1113, 1115, 1132, 1146, 1160, 1163, 1194, 1196, 1204, 1218, 1237, 1247, 1265, 1273, 1291, 1294, 1315, 1316, 1331, 1342, 1346, 1350, 1370, 1372, 1381, 1385, 1393, 1400, 1403, 1416, 1421, 1424, 1430, 1430, 1472, 1481, 1484, 1491, 1493, 1498, 1499, 1501, 1507, 1510, 1519, 1520, 1532, 1634, 1735, 1788, 3017, 3024, 3028, 3040, 3040, 3041, 3043, 3045, 3047, 3068, 3073, 3080, 3085, 3094, 3098, 3100, 3101, 3120, 3124, 3128, 3143, 3151, 3174, 3229, 3580, 3583, 3698
Zero-point energy: 11.900 eV
Entropy at 298.15 K (vibrations below 60 cm^-1 counted as 60): 649.0 J/(mol K)
Rotational constants (GHz): 0.379, 0.203, 0.169

50
CCO[C@@]12C[C@@H](C(=O)O[C@H]3CCNCN(C(N)=O)C3)CC[C@@H]1C2 C16H27N3O4
C 0.3930 0.5002 -1.1678
C 2.7178 2.0355 -2.3464
H -1.6444 0.4393 4.3511
O 0.9199 -0.1718 1.5703
H -3.7804 1.3744 -1.9094
H -0.9500 1.0682 2.8740
H -2.5367 0.1718 -3.6648
O -2.0832 -1.9513 -0.1445
C -1.1609 0.1472 3.4149
H -2.2991 2.1187 -1.3106
N -2.0960 -0.6363 2.6118
C 1.6984 0.8014 -0.4226
O -0.7271 0.9301 -3.3027
H 3.8081 0.8997 -0.8630
C 0.2437 2.9076 -2.1792
H 2.0271 -1.2036 2.9669
C 1.9055 -0.2396 0.6498
N -0.8136 -2.5136 1.6580
C 2.8615 0.8470 -1.3999
H 1.2644 2.2600 -4.0128
H 1.6041 1.7624 0.0940
H 2.8700 -0.0870 -1.9660
H 2.9714 2.9538 -1.8105
C 0.9842 -1.1030 2.6616
H 0.5527 -3.1434 3.0942
H -2.9010 2.5314 -2.9197
H -0.4573 3.4931 -2.7535
C 0.1701 1.4172 -2.3444
H 0.5051 3.3111 -1.2088
H 0.7652 0.2601 4.2964
H 0.5355 -3.6248 -0.2080
O 2.8104 -1.0330 0.7050
H 1.2400 -2.8677 1.4999
C 1.3239 2.1625 -2.9379
H -2.8218 -2.4888 2.1065
N -0.0426 -2.8677 -0.5274
C 0.5204 -2.4901 2.2189
C -2.7891 1.7226 -2.1987
H -1.7419 -2.4752 3.5051
H 0.0070 -1.2932 4.5383
H -2.2042 -0.2600 1.6824
H 0.4515 -0.5207 -1.5511
H -0.3687 -2.9680 -1.4735
C -2.0117 0.5667 -2.7972
H 3.4440 1.9391 -3.1531
C -1.0474 -2.4178 0.3085
H -0.4519 0.5392 -0.4784
C -1.9140 -2.0551 2.5143
C 0.1687 -0.5065 3.7982
H -1.9204 -0.2422 -2.0682

**C#CCC#CCCC, C8H10**

Harmonic vibrations (cm^-1): 12, 47, 106, 142, 204, 258, 290, 310, 358, 367, 466, 574, 648, 656, 734, 814, 874, 899, 938, 947, 1050, 1104, 1129, 1166, 1248, 1261, 1296, 1345, 1370, 1379, 1422, 1472, 1484, 1496, 1508, 1515, 2184, 2321, 3036, 3038, 3043, 3047, 3079, 3083, 3088, 3113, 3123, 3467
Zero-point energy: 4.123 eV
Entropy at 298.15 K (vibrations below 60 cm^-1 counted as 60): 403.5 J/(mol K)
Rotational constants (GHz): 3.511, 0.957, 0.779

18
C#CCC#CCCC C8H10
C -0.8891 0.8416 -1.5502
C 0.8687 -1.6039 3.2871
C 1.6367 0.8907 -1.2958
H -1.6957 0.5580 -2.2274
C -0.1748 -1.3072 2.7652
C -1.2678 -0.3103 0.8263
C -1.4478 -0.9484 2.1332
H -2.0563 -1.8471 2.0223
C 0.4619 0.4468 -2.1533
H -0.9355 1.9271 -1.4392
H 2.5834 0.5948 -1.7446
H 1.6439 1.9753 -1.1807
C -1.1198 0.2196 -0.2465
H 0.4851 -0.6357 -2.2853
H 1.7907 -1.8655 3.7426
H -1.9967 -0.2772 2.7949
H 1.5784 0.4490 -0.3018
H 0.5347 0.8924 -3.1467